Electron affinities of radicals (calculated, gas phase, 298.15 K, ±0.5 kcal/mol)

radical: anion | electron affinity (kcal/mol)
[NH]CCOC(=O)CN: [NH-]CCOC(=O)CN | 25.8
N[CH]C(=O)OCCN: N[CH-]C(=O)OCCN | 27.6
[NH]CC(=O)OCCN: [NH-]CC(=O)OCCN | 33.0
CCC1(Sc2ccnc3ncnnc23)SOCC1[N]C=NO: CCC1(Sc2ccnc3ncnnc23)SOCC1[N-]C=NO | 60.5
CCC1(Sc2ccnc3ncnnc23)SOCC1NC=N[O]: CCC1(Sc2ccnc3ncnnc23)SOCC1NC=N[O-] | 54.2